# Proton affinities (computed, gas phase, 298.15 K, machine-learned potential, ±1.9 kJ/mol)

## O=CCC=NC[N+](=O)[O-]

| ion formed | atom | proton affinity (kJ/mol) |
| --- | --- | --- |
| O=CCC=[NH+]C[N+](=O)[O-] | N | 880.2 |

## O=CCN=CCBr

| ion formed | atom | proton affinity (kJ/mol) |
| --- | --- | --- |
| O=CC[NH+]=CCBr | N | 900.5 |

## O=CCN=CCC1CC1

| ion formed | atom | proton affinity (kJ/mol) |
| --- | --- | --- |
| O=CC[NH+]=CCC1CC1 | N | 948.8 |

## O=CCN=CCF

| ion formed | atom | proton affinity (kJ/mol) |
| --- | --- | --- |
| O=CC[NH+]=CCF | N | 906.7 |